## Vibrations, calculated (isolated molecules, harmonic)

### NC(=O)[C@@H]1SCC[C@]2(/C=C/C3CCCCC3)COCC[C@@H]12, C17H27NO2S

Harmonic vibrations (cm^-1): 19, 33, 35, 56, 65, 97, 100, 135, 156, 181, 222, 232, 245, 259, 278, 282, 313, 331, 348, 369, 382, 404, 421, 442, 450, 462, 490, 494, 511, 528, 534, 560, 588, 612, 655, 693, 718, 776, 798, 811, 814, 845, 858, 860, 877, 906, 910, 917, 926, 943, 946, 986, 990, 1011, 1020, 1037, 1052, 1055, 1065, 1067, 1091, 1112, 1115, 1120, 1120, 1137, 1150, 1152, 1170, 1192, 1207, 1210, 1226, 1242, 1252, 1262, 1276, 1291, 1294, 1300, 1306, 1329, 1333, 1336, 1340, 1348, 1355, 1366, 1368, 1374, 1377, 1381, 1386, 1388, 1389, 1396, 1404, 1420, 1482, 1485, 1485, 1490, 1492, 1494, 1496, 1496, 1509, 1510, 1612, 1708, 1759, 2959, 2974, 3002, 3006, 3007, 3014, 3014, 3016, 3019, 3022, 3057, 3059, 3066, 3070, 3073, 3074, 3080, 3088, 3090, 3099, 3108, 3113, 3114, 3118, 3142, 3568, 3700
Zero-point energy: 1115 kJ/mol
Entropy at 298.15 K (vibrations below 60 cm^-1 counted as 60): 606.6 J/(mol K)
Rotational constants (GHz): 0.384, 0.177, 0.161

### C#C[C@@]12CC[C@@H](B(O)O/C=N\O)C[C@@]1(/C=C/c1conc1N)CC2, C16H20BN3O4

Harmonic vibrations (cm^-1): 16, 40, 49, 61, 70, 83, 92, 99, 107, 131, 152, 163, 187, 201, 242, 256, 271, 287, 293, 326, 335, 355, 360, 385, 392, 431, 446, 450, 464, 470, 504, 520, 553, 580, 582, 589, 594, 632, 650, 652, 659, 671, 708, 718, 756, 762, 788, 817, 831, 833, 851, 862, 886, 889, 908, 911, 920, 926, 935, 954, 959, 977, 992, 997, 1007, 1029, 1064, 1096, 1108, 1141, 1150, 1168, 1181, 1185, 1200, 1207, 1227, 1235, 1240, 1258, 1266, 1270, 1298, 1316, 1324, 1329, 1342, 1346, 1354, 1364, 1374, 1394, 1399, 1425, 1480, 1487, 1490, 1498, 1504, 1508, 1547, 1652, 1681, 1699, 1712, 2155, 3038, 3044, 3051, 3065, 3073, 3086, 3087, 3090, 3104, 3134, 3143, 3154, 3167, 3211, 3262, 3459, 3502, 3633, 3837, 3848
Zero-point energy: 929 kJ/mol
Entropy at 298.15 K (vibrations below 60 cm^-1 counted as 60): 652.9 J/(mol K)
Rotational constants (GHz): 0.311, 0.196, 0.135

### C#C[C@@]12CC[C@@H](B(O)O/C=N\O)C[C@]1(/C=C/c1conc1N)CC2, C16H20BN3O4

Harmonic vibrations (cm^-1): 12, 13, 26, 45, 46, 56, 67, 92, 100, 133, 134, 155, 173, 211, 218, 250, 262, 267, 278, 295, 318, 343, 362, 382, 388, 411, 413, 430, 459, 479, 521, 538, 566, 570, 581, 585, 588, 624, 641, 642, 650, 678, 687, 715, 750, 777, 782, 793, 809, 832, 858, 869, 889, 898, 909, 922, 932, 939, 946, 947, 967, 1002, 1015, 1018, 1027, 1055, 1078, 1115, 1128, 1145, 1159, 1172, 1178, 1181, 1191, 1223, 1245, 1247, 1260, 1269, 1280, 1289, 1294, 1312, 1329, 1340, 1341, 1353, 1363, 1380, 1387, 1399, 1407, 1416, 1477, 1481, 1486, 1494, 1499, 1514, 1547, 1635, 1661, 1719, 1730, 2160, 2986, 2997, 3002, 3033, 3050, 3073, 3073, 3078, 3090, 3129, 3141, 3155, 3168, 3232, 3262, 3460, 3543, 3646, 3847, 3876
Zero-point energy: 927 kJ/mol
Entropy at 298.15 K (vibrations below 60 cm^-1 counted as 60): 669.3 J/(mol K)
Rotational constants (GHz): 0.289, 0.132, 0.105